Calculated positions (Å) and forces (meV/Å, ±9), distorted molecules. Atoms in the order of the SMILES, hydrogens last

CC(=O)N[C@H]1N[C@H]1c1ccco1

Energy above the relaxed shape: 5210 meV

22
positions, forces
C 2.357 2.395 1.024 5135 -6390 -3660
C 1.481 2.308 -0.234 2141 -11606 13758
O 1.344 3.071 -0.975 -1873 12162 -12015
N 0.850 1.096 -0.193 -3553 -2704 -3750
C -0.179 0.883 -1.397 2321 1212 3350
N -0.178 -0.204 -2.333 6835 -3745 -1038
C -1.145 -0.207 -1.369 -6182 -165 1105
C -1.291 -1.296 -0.295 -1095 4570 -4208
C -2.317 -1.872 0.360 -2751 3447 -3370
C -1.837 -2.519 1.418 4073 -1983 646
C -0.443 -2.373 1.179 1722 -4582 6662
O -0.116 -1.531 0.221 951 -1875 1085
H 2.587 1.165 1.433 -956 3796 -788
H 3.438 2.605 0.600 -1985 28 941
H 2.166 3.010 1.770 -1287 2812 3227
H 0.804 0.336 0.498 613 1319 -397
H -0.357 1.851 -1.812 -404 247 -98
H 0.668 -0.952 -1.966 -2723 2593 -1531
H -2.111 0.103 -1.921 916 -842 1617
H -3.317 -1.550 0.119 -223 -475 -51
H -2.393 -3.250 1.965 392 -60 762
H 0.402 -2.995 1.841 -2068 2240 -2245

F/C=C/C=N/Cl

Energy above the relaxed shape: 1976 meV

9
positions, forces
F 2.270 1.057 -1.105 3687 2417 -1264
C 1.213 0.422 -0.923 -3479 -2780 2000
C 0.571 0.488 0.265 -2218 -2886 -3408
C -0.688 -0.415 0.341 6233 10775 9825
N -1.257 -0.251 1.438 -2354 64 2162
Cl -2.851 -1.136 1.657 1284 319 -464
H 0.943 -0.316 -1.695 185 559 249
H 0.767 1.208 0.982 341 952 1458
H -0.909 -0.993 -0.266 -3678 -9422 -10557